# Isomers, computed (gas phase, 298.15 K)

## C6H12BNO2 (±0.2 kcal/mol)

isomer: ΔH relative to the lowest isomer listed (kcal/mol)
- C=C(/C=C\B(O)O)N(C)C: 0.0
- C=C(/C=C/B(O)O)N(C)C: 0.3

## C13H13FN2O4 (±0.9 kcal/mol)

- O=C[C@H]1CCc2c(O[C@H]3CO[C@H]4[C@@H]3O[C@@H]4F)ncnc21: 0.0
- CO[C@]1(C(=O)O)C[C@H](O)C[C@@H](C#CF)c2cnncc21: 53.9

## C10H8F3NO2 (±0.7 kcal/mol)

- O=Cc1cccc(NC(=O)CC(F)(F)F)c1: 0.0
- Nc1ccc(C(=O)CC(=O)C(F)(F)F)cc1: 13.4
- O=C(CCC(=O)C(F)(F)F)c1ccncc1: 20.3
- O=C(/C=C/OC(F)(F)F)Cc1ccncc1: 28.7
- O=C[C@H](/C=C\OC(F)(F)F)c1ccncc1: 36.0
- C/C(=C\[N+](=O)[O-])c1ccc(C(F)(F)F)cc1: 79.1

## C11H11NO4 (±0.3 kcal/mol)

- O=C(O)C[C@H](O)/C=C/C(=O)c1ccncc1: 0.0
- O=C(O)C[C@H](O)/C=C\C(=O)c1ccncc1: 1.0

## C8H11NO (±0.5 kcal/mol)

- C=CC/C=C/C=C\C(N)=O: 0.0
- CC#C/C=C\CNC(C)=O: 13.2
- NC(=O)CC#CCC1CC1: 19.4
- C=CCO[C@H](C=C)CC#N: 21.3

## C12H20N4O (±0.3 kcal/mol)

- CC(C)[C@H]1CCCC[C@@H]1C(=O)Nc1cn[nH]n1: 0.0
- CC(C)[C@H]1CCCC[C@H]1C(=O)Nc1cn[nH]n1: 1.9